Calculated positions (Å) and forces (kJ/mol/Å, ±0.9), distorted molecules. Atoms in the order of the SMILES, hydrogens last

## C=CCO/C=C\[C@@H]1CO1

Energy above the relaxed shape: 149.9 kJ/mol

19
positions, forces
C -1.164 -1.928 -1.328 -53.8 -643.3 -187.9
C -0.022 -2.602 -1.228 181.0 456.6 102.0
C 1.215 -1.754 -0.715 11.0 -416.0 -140.9
O 0.955 -0.511 -0.361 -100.3 377.7 46.7
C 0.400 -0.265 0.870 277.0 -556.4 -178.1
C -0.018 0.848 1.261 -449.3 476.7 259.0
C -0.327 2.016 0.366 457.6 -162.5 -50.2
C -0.312 3.364 0.971 145.7 86.9 -197.5
O -1.428 2.752 0.446 -431.5 18.6 23.6
H -1.346 -0.996 -1.077 -55.7 406.6 120.3
H -1.977 -2.583 -1.714 15.4 102.6 25.6
H 0.222 -3.538 -1.589 -8.5 -184.5 -48.1
H 2.030 -1.718 -1.441 -33.2 -3.7 -43.7
H 1.661 -2.350 0.062 21.2 -20.2 99.0
H 0.512 -1.159 1.471 -26.3 11.2 52.3
H -0.532 0.864 2.276 98.6 8.7 -122.0
H 0.135 1.851 -0.637 -56.4 44.0 63.1
H -0.245 3.475 2.009 -5.9 8.5 132.4
H 0.024 4.189 0.338 13.3 -11.5 44.2

## NC(=O)CC(=O)NCOC(F)(F)F

Energy above the relaxed shape: 18.3 kJ/mol

20
positions, forces
N -3.283 0.734 -1.380 -67.9 -0.5 163.8
C -2.412 -0.085 -0.760 -15.3 6.1 -2.0
O -2.545 -0.375 0.417 15.6 -8.2 17.8
C -1.315 -0.633 -1.637 -8.0 -100.6 -62.0
C 0.088 -0.555 -1.066 143.3 61.9 -118.9
O 1.081 -0.327 -1.799 -215.4 -58.2 167.2
N 0.164 -0.792 0.276 102.1 17.4 1.8
C 1.424 -0.620 0.911 10.8 6.3 -3.0
O 1.560 0.784 1.285 33.4 -24.2 20.7
C 2.730 1.062 1.888 -79.5 102.8 92.0
F 2.914 0.406 3.053 -26.2 -12.3 -28.4
F 2.736 2.371 2.193 -4.7 -55.6 -28.9
F 3.774 0.801 1.148 73.7 -21.5 -64.3
H -4.014 1.144 -0.809 27.5 -21.1 -27.2
H -3.203 1.006 -2.308 24.7 38.7 -144.0
H -1.540 -1.727 -1.772 16.4 87.7 10.9
H -1.324 -0.180 -2.637 15.0 -11.3 36.1
H -0.668 -0.791 0.859 -9.2 1.5 -47.8
H 1.457 -1.199 1.830 4.5 -9.7 -5.8
H 2.242 -0.871 0.223 -40.9 0.8 22.3